## Torsional energies, computed (isolated molecules, the rest relaxed at each angle, atoms numbered as in the SMILES, hydrogens last, machine-learned potential, ±0.4 kJ/mol)

### O=[N+]([O-])CCl

O1-N2-C4-Cl5 angle (degrees),relative energy (kJ/mol)
0,0.0
60,2.8
120,2.9
180,0.0
240,2.9
300,2.8

### C1=CCN(c2ccccc2)C=C1

C3-N4-C5-C6 angle (degrees),relative energy (kJ/mol)
0,2.6
60,10.9
120,10.9
180,3.0
240,10.9
300,10.9

### O=CC1=NCCO1

O1-C2-C3-N4 angle (degrees),relative energy (kJ/mol)
0,11.6
60,19.1
120,16.0
180,0.0
240,16.0
300,19.1

### C#CC(=O)C(=O)c1ccncc1

C3-C5-C7-C8 angle (degrees),relative energy (kJ/mol)
0,0.6
60,9.0
120,9.7
180,0.4
240,9.7
300,9.0

### ClC[C@@H]1CO1

Cl1-C2-C3-C4 angle (degrees),relative energy (kJ/mol)
0,7.4
60,16.2
120,9.7
180,8.4
240,4.2
300,6.9